**Conformers, calculated (isolated molecules, atoms numbered as in the SMILES, hydrogens last, ±0.1 kcal/mol)**

CC(=O)NCCCC#N:

| conformer | shape | relative energy (kcal/mol) |
| --- | --- | --- |
| 1 | C1-C2-N4-C5 174°; C2-N4-C5-C6 -92°; N4-C5-C6-C7 57°; C5-C6-C7-C8 -78° | 0.00 |
| 2 | C1-C2-N4-C5 -176°; C2-N4-C5-C6 -75°; N4-C5-C6-C7 -54°; C5-C6-C7-C8 -53° | 0.23 |
| 3 | C1-C2-N4-C5 171°; C2-N4-C5-C6 -76°; N4-C5-C6-C7 -75°; C5-C6-C7-C8 59° | 0.83 |
| 4 | C1-C2-N4-C5 175°; C2-N4-C5-C6 97°; N4-C5-C6-C7 -63°; C5-C6-C7-C8 180° | 0.84 |
| 5 | C1-C2-N4-C5 -178°; C2-N4-C5-C6 76°; N4-C5-C6-C7 -177°; C5-C6-C7-C8 -62° | 0.89 |

19
CC(=O)NCCCC#N conformer 1, 0.00 kcal/mol
C 0.91 -2.44 0.56
C -0.03 -1.49 -0.12
O -0.20 -1.48 -1.33
N -0.68 -0.61 0.70
C -1.51 0.44 0.17
C -0.79 1.77 -0.05
C 0.43 1.65 -0.98
C 1.60 1.10 -0.29
N 2.52 0.67 0.27
H 0.96 -3.36 -0.01
H 1.90 -1.98 0.57
H 0.61 -2.65 1.59
H -0.41 -0.59 1.67
H -1.91 0.08 -0.78
H -2.35 0.60 0.85
H -1.50 2.46 -0.51
H -0.48 2.20 0.90
H 0.71 2.64 -1.35
H 0.20 1.02 -1.83

19
CC(=O)NCCCC#N conformer 2, 0.23 kcal/mol
C -2.51 0.10 -1.51
C -1.01 -0.08 -1.41
O -0.40 -0.85 -2.12
N -0.38 0.69 -0.49
C 1.06 0.67 -0.36
C 1.58 -0.59 0.33
C 0.93 -0.85 1.68
C 1.02 0.31 2.57
N 1.09 1.27 3.22
H -2.97 -0.88 -1.48
H -2.92 0.72 -0.72
H -2.74 0.55 -2.48
H -0.92 1.35 0.05
H 1.35 1.55 0.22
H 1.51 0.75 -1.35
H 2.66 -0.49 0.45
H 1.39 -1.44 -0.32
H 1.39 -1.70 2.18
H -0.13 -1.08 1.55

19
CC(=O)NCCCC#N conformer 3, 0.83 kcal/mol
C -2.37 -1.29 -0.86
C -1.43 -0.98 0.28
O -1.83 -0.70 1.40
N -0.10 -1.02 -0.02
C 0.87 -0.57 0.94
C 0.96 0.95 1.06
C 1.67 1.63 -0.12
C 1.05 1.37 -1.41
N 0.55 1.13 -2.43
H -2.79 -0.35 -1.22
H -3.17 -1.91 -0.49
H -1.87 -1.78 -1.69
H 0.15 -1.08 -0.99
H 0.58 -0.97 1.91
H 1.84 -0.99 0.68
H -0.05 1.35 1.17
H 1.51 1.21 1.96
H 1.70 2.71 0.03
H 2.71 1.29 -0.18

19
CC(=O)NCCCC#N conformer 4, 0.84 kcal/mol
C -1.83 -1.14 -2.04
C -1.41 -0.40 -0.80
O -1.91 -0.63 0.29
N -0.45 0.55 -0.97
C -0.04 1.42 0.11
C 1.23 0.95 0.81
C 1.03 -0.41 1.50
C 2.26 -0.85 2.16
N 3.25 -1.17 2.67
H -2.82 -0.81 -2.33
H -1.15 -0.98 -2.88
H -1.88 -2.20 -1.81
H -0.09 0.71 -1.89
H -0.86 1.47 0.82
H 0.12 2.42 -0.29
H 1.52 1.69 1.56
H 2.05 0.88 0.10
H 0.75 -1.16 0.77
H 0.23 -0.36 2.23

CC(=O)NCCCO:

| conformer | shape | relative energy (kcal/mol) |
| --- | --- | --- |
| 1 | C1-C2-N4-C5 180°; C2-N4-C5-C6 141°; N4-C5-C6-C7 71°; C5-C6-C7-O8 -63°; C6-C7-O8-H19 -180°; hydrogen bond N4-H···O8 2.11 Å | 0.00 |
| 2 | C1-C2-N4-C5 179°; C2-N4-C5-C6 -146°; N4-C5-C6-C7 -70°; C5-C6-C7-O8 65°; C6-C7-O8-H19 178°; hydrogen bond N4-H···O8 2.11 Å | 0.03 |
| 3 | C1-C2-N4-C5 -178°; C2-N4-C5-C6 -145°; N4-C5-C6-C7 -65°; C5-C6-C7-O8 66°; C6-C7-O8-H19 74°; hydrogen bond N4-H···O8 2.14 Å | 0.52 |
| 4 | C1-C2-N4-C5 179°; C2-N4-C5-C6 78°; N4-C5-C6-C7 58°; C5-C6-C7-O8 55°; C6-C7-O8-H19 67° | 0.68 |
| 5 | C1-C2-N4-C5 180°; C2-N4-C5-C6 78°; N4-C5-C6-C7 -176°; C5-C6-C7-O8 -62°; C6-C7-O8-H19 179° | 0.94 |

19
CC(=O)NCCCO conformer 1, 0.00 kcal/mol
C 0.48 0.99 -2.83
C -0.46 1.12 -1.65
O -1.49 1.77 -1.72
N -0.06 0.48 -0.53
C -0.85 0.51 0.69
C -0.84 -0.84 1.40
C 0.48 -1.19 2.05
O 1.47 -1.31 1.04
H -0.11 0.72 -3.71
H 1.26 0.26 -2.67
H 0.93 1.96 -3.02
H 0.80 -0.03 -0.51
H -1.86 0.79 0.40
H -0.48 1.29 1.36
H -1.12 -1.62 0.70
H -1.60 -0.82 2.19
H 0.39 -2.13 2.60
H 0.76 -0.40 2.76
H 2.31 -1.54 1.45

19
CC(=O)NCCCO conformer 2, 0.03 kcal/mol
C -2.34 -1.86 0.54
C -1.90 -0.69 -0.32
O -2.60 -0.26 -1.22
N -0.68 -0.19 -0.03
C -0.12 0.92 -0.78
C 1.40 0.80 -0.91
C 2.15 1.02 0.38
O 1.81 -0.02 1.30
H -2.34 -2.76 -0.07
H -3.36 -1.68 0.87
H -1.70 -2.01 1.41
H -0.15 -0.54 0.75
H -0.37 1.87 -0.30
H -0.59 0.91 -1.76
H 1.74 1.55 -1.63
H 1.65 -0.18 -1.31
H 1.88 1.99 0.80
H 3.22 1.02 0.19
H 2.31 0.11 2.11

19
CC(=O)NCCCO conformer 3, 0.52 kcal/mol
C 2.05 0.24 2.18
C 1.81 0.51 0.72
O 2.62 1.13 0.04
N 0.65 0.02 0.21
C 0.30 0.17 -1.18
C -1.19 0.38 -1.38
C -2.04 -0.81 -0.98
O -2.00 -1.08 0.43
H 2.16 1.20 2.69
H 1.24 -0.32 2.65
H 2.98 -0.30 2.29
H 0.04 -0.52 0.79
H 0.63 -0.71 -1.75
H 0.87 1.02 -1.56
H -1.51 1.27 -0.83
H -1.37 0.58 -2.44
H -1.66 -1.72 -1.45
H -3.07 -0.67 -1.30
H -2.52 -0.41 0.87

19
CC(=O)NCCCO conformer 4, 0.68 kcal/mol
C 1.19 1.14 -2.48
C 1.04 0.03 -1.46
O 1.97 -0.69 -1.15
N -0.20 -0.12 -0.94
C -0.49 -1.17 0.02
C -0.01 -0.82 1.43
C -0.62 0.46 1.96
O -2.04 0.46 1.93
H 2.08 1.71 -2.23
H 0.33 1.80 -2.53
H 1.35 0.69 -3.46
H -0.92 0.53 -1.19
H 0.01 -2.08 -0.31
H -1.56 -1.33 0.02
H 1.07 -0.73 1.43
H -0.27 -1.65 2.10
H -0.32 1.30 1.34
H -0.26 0.66 2.97
H -2.35 -0.20 2.55

CC(=O)NCCN(C)C:

| conformer | shape | relative energy (kcal/mol) |
| --- | --- | --- |
| 1 | C1-C2-N4-C5 -177°; C2-N4-C5-C6 -165°; N4-C5-C6-N7 -51°; C5-C6-N7-C8 168° | 0.00 |
| 2 | C1-C2-N4-C5 174°; C2-N4-C5-C6 170°; N4-C5-C6-N7 50°; C5-C6-N7-C8 67° | 0.12 |
| 3 | C1-C2-N4-C5 -179°; C2-N4-C5-C6 85°; N4-C5-C6-N7 -178°; C5-C6-N7-C8 -162° | 2.27 |
| 4 | C1-C2-N4-C5 -176°; C2-N4-C5-C6 84°; N4-C5-C6-N7 -180°; C5-C6-N7-C8 -164° | 2.29 |
| 5 | C1-C2-N4-C5 10°; C2-N4-C5-C6 -170°; N4-C5-C6-N7 -51°; C5-C6-N7-C8 -67° | 3.03 |